**Heats of reaction, calculated (isolated molecules, 298.15 K, from a machine-learned potential, ±4 kJ/mol)**

reaction: type; heat of reaction (kJ/mol); Gibbs energy of reaction (kJ/mol); log10 K
Cc1nc2c(o1)CC2C(N)=O + O ⇌ Cc1nc2c(o1)CC2C(=O)O + N: hydrolysis of the C(=O)-N bond; 13; 13; -2.3
Cc1nc2c(o1)CSC(C(F)F)C2O ⇌ Cc1nc2c(o1)CSC(C(F)F)C2=O + [H][H]: loss of hydrogen from the alcohol; 68; 32; -5.6
Cc1nc2nsnc2cc1[N+](=O)[O-] + ClCl ⇌ O=[N+]([O-])c1cc2nsnc2nc1CCl + Cl: chlorination of a saturated carbon; -104; -101; 17.7
Cc1nc[nH]c1CNc1nccc2ccccc12 + C ⇌ CNc1nccc2ccccc12 + Cc1nc[nH]c1C: exchange of groups with methane; 32; 16; -2.9
Cc1ncc(C(C=Cc2ccno2)CCc2ccccn2)o1 + Br ⇌ Cc1ncc(C(CCc2ccccn2)CC(Br)c2ccno2)o1: addition of hydrogen bromide to the C=C bond; -57; -8; 1.4
Cc1ncc(C(N)=O)cc1N=CC1CC(O)C1 + O[N+](=O)[O-] ⇌ Cc1nc([N+](=O)[O-])c(C(N)=O)cc1N=CC1CC(O)C1 + O: nitration of the aromatic ring with nitric acid; -108; -99; 17.4